**Computed heats of reaction (gas phase, 298.15 K, ±2 kJ/mol)**

reaction: type | ΔH (kJ/mol) | Gibbs energy of reaction (kJ/mol)
C#CCOCC(C)=O + chlorine (ClCl) = C#CCOC(Cl)C(C)=O + hydrogen chloride (Cl): chlorination of a saturated carbon | -133.3 | -130.4
C#CCOCC(C)=O + hydrogen ([H][H]) = C=CCOCC(C)=O: hydrogenation of the C#C bond to C=C | -176.8 | -140.1
C#CCOCC(C)=O + methanol (CO) = C#CCOCC(C)(O)OC: addition of methanol to the carbonyl group | -41.9 | 15.2
C#CCOCC(C)=O + water (O) = C#CCOCC(C)(O)O: hydration of the carbonyl group | -31.2 | 19.5
O=CCC(=O)C=O + methylamine (CN) = CN=CC(=O)CC=O + water (O): imine formation with methylamine | -40.6 | -34.7
O=CCC(=O)C=O + hydroxylamine (NO) = O=CCC(C=O)=NO + water (O): oxime formation | -72.4 | -64.3
O=CCC(=O)C=O + methylamine (CN) = CN=C(C=O)CC=O + water (O): imine formation with methylamine | -30.1 | -23.5
O=CCC(=O)C=O + methanol (CO) = COC(O)(C=O)CC=O: addition of methanol to the carbonyl group | -54.1 | 2.8
ClCCCCBr + chlorine (ClCl) = ClC(Cl)CCCBr + hydrogen chloride (Cl): chlorination of a saturated carbon | -113.0 | -110.3
ClCCCCBr = C=CCCCl + hydrogen bromide (Br): loss of hydrogen bromide | 74.5 | 27.2
ClCCCCBr + ammonia (N) = NCCCCCl + hydrogen bromide (Br): exchange of bromine for amino | 25.7 | 25.7
ClCCCCBr + methane (C) = CCCCBr + chloromethane (CCl): exchange of groups with methane | 21.4 | 13.5
COC(=O)C(C)F + methane (C) = CCF + methyl acetate (COC(C)=O): exchange of groups with methane | 3.6 | -7.4
COC(=O)C(C)F + chlorine (ClCl) = COC(=O)C(F)CCl + hydrogen chloride (Cl): chlorination of a saturated carbon | -107.3 | -104.5
COC(=O)C(C)F + chlorine (ClCl) = COC(=O)C(C)(F)Cl + hydrogen chloride (Cl): chlorination of a saturated carbon | -122.1 | -118.7
COC(=O)C(C)F + water (O) = CC(F)C(=O)O + methanol (CO): hydrolysis of the C(=O)-O bond | 21.3 | 16.9
C=CN1CC1 + 1,3-butadiene (C=CC=C) = C1=CCC(N2CC2)CC1: Diels-Alder reaction with 1,3-butadiene | -173.6 | -111.1
C=CN1CC1 + hydrogen ([H][H]) = CCN1CC1: hydrogenation of the C=C bond | -127.0 | -89.8
C=CN1CC1 + chlorine (ClCl) = C=CN1CC1Cl + hydrogen chloride (Cl): chlorination of a saturated carbon | -120.9 | -119.9
C=CN1CC1 + hydrogen chloride (Cl) = ClCCN1CC1: addition of hydrogen chloride to the C=C bond | -60.0 | -15.8
C=C(S)C1CC1 + water (O) = OCC(S)C1CC1: addition of water to the C=C bond | -31.7 | 16.0
C=C(S)C1CC1 + hydrogen bromide (Br) = CC(S)(Br)C1CC1: addition of hydrogen bromide to the C=C bond | -65.7 | -18.5
C=C(S)C1CC1 + hydrogen ([H][H]) = CC(S)C1CC1: hydrogenation of the C=C bond | -119.9 | -83.5
C=C(S)C1CC1 + hydrogen ([H][H]) = C=C(S)CCC: opening of the three-membered ring with hydrogen | -150.5 | -118.2
C#CC=CCOCC=C + water (O) = C#CC=CCOCCCO: addition of water to the C=C bond | -44.2 | 3.0
C#CC=CCOCC=C + bromine (BrBr) = C#CC=CCOCC(Br)CBr: addition of bromine to the C=C bond | -121.9 | -71.8
C#CC=CCOCC=C + hydrogen ([H][H]) = C=CC=CCOCC=C: hydrogenation of the C#C bond to C=C | -177.1 | -140.4
C#CC=CCOCC=C + hydrogen bromide (Br) = C#CC=CCOCC(C)Br: addition of hydrogen bromide to the C=C bond | -82.8 | -38.6
CCC1CCSC1 + chlorine (ClCl) = CC(Cl)C1CCSC1 + hydrogen chloride (Cl): chlorination of a saturated carbon | -131.6 | -128.5
CCC1CCSC1 + hydrogen peroxide (OO) = CCC1CCS(=O)C1 + water (O): oxidation of the sulfur atom with hydrogen peroxide | -215.2 | -209.3
CCC1CCSC1 + chlorine (ClCl) = ClCCC1CCSC1 + hydrogen chloride (Cl): chlorination of a saturated carbon | -120.4 | -117.9
CCC1CCSC1 + methane (C) = ethane (CC) + CC1CCSC1: exchange of groups with methane | 10.6 | 7.2